## Bond lengths and angles, calculated (isolated molecules, atoms numbered as in the SMILES, hydrogens last)

### C[Si](C)(C)NC(=O)NO

| bond | length (Å) |
| --- | --- |
| C1-Si2 | 1.856 |
| Si2-C3 | 1.862 |
| Si2-C4 | 1.856 |
| Si2-N5 | 1.762 |
| N5-C6 | 1.354 |
| C6=O7 | 1.218 |
| C6-N8 | 1.407 |
| N8-O9 | 1.417 |
| C1-H10 | 1.090 |
| C1-H11 | 1.091 |
| C1-H12 | 1.090 |
| C3-H13 | 1.091 |
| C3-H14 | 1.091 |
| C3-H15 | 1.091 |
| C4-H16 | 1.091 |
| C4-H17 | 1.090 |
| C4-H18 | 1.090 |
| N5-H19 | 1.008 |
| N8-H20 | 1.011 |
| O9-H21 | 0.960 |

| angle | value (degrees) |
| --- | --- |
| C1-Si2-C3 | 111.4 |
| C1-Si2-C4 | 111.1 |
| C1-Si2-N5 | 109.4 |
| C3-Si2-C4 | 111.2 |
| C3-Si2-N5 | 103.8 |
| C4-Si2-N5 | 109.8 |
| Si2-N5-C6 | 121.9 |
| N5-C6-O7 | 124.7 |
| N5-C6-N8 | 116.6 |
| O7-C6-N8 | 118.6 |
| C6-N8-O9 | 114.4 |

### C/N=C(\C#N)Cc1ccc(Cl)cc1

| bond | length (Å) |
| --- | --- |
| C1-N2 | 1.449 |
| N2=C3 | 1.270 |
| C3-C4 | 1.460 |
| C4#N5 | 1.158 |
| C3-C6 | 1.506 |
| C6-C7 | 1.509 |
| C7:C8 | 1.395 |
| C8:C9 | 1.388 |
| C9:C10 | 1.389 |
| C10-Cl11 | 1.731 |
| C10:C12 | 1.387 |
| C12:C13 | 1.390 |
| C13:C7 | 1.392 |
| C1-H14 | 1.088 |
| C1-H15 | 1.092 |
| C1-H16 | 1.089 |
| C6-H17 | 1.091 |
| C6-H18 | 1.088 |
| C8-H19 | 1.082 |
| C9-H20 | 1.080 |
| C12-H21 | 1.080 |
| C13-H22 | 1.082 |

| angle | value (degrees) |
| --- | --- |
| C1-N2-C3 | 120.0 |
| N2-C3-C4 | 123.3 |
| N2-C3-C6 | 121.5 |
| C4-C3-C6 | 115.2 |
| C3-C4-N5 | 178.2 |
| C3-C6-C7 | 110.9 |
| C6-C7-C8 | 119.9 |
| C6-C7-C13 | 121.1 |
| C8-C7-C13 | 118.9 |
| C7-C8-C9 | 120.9 |
| C8-C9-C10 | 119.1 |
| C9-C10-Cl11 | 119.4 |
| C9-C10-C12 | 121.1 |
| Cl11-C10-C12 | 119.5 |

### O=C(c1ccccc1)C1(OCc2nnc(B(O)O)s2)CCCC1

| bond | length (Å) |
| --- | --- |
| O1=C2 | 1.214 |
| C2-C3 | 1.496 |
| C3:C4 | 1.396 |
| C4:C5 | 1.390 |
| C5:C6 | 1.391 |
| C6:C7 | 1.392 |
| C7:C8 | 1.388 |
| C2-C9 | 1.534 |
| C9-O10 | 1.436 |
| O10-C11 | 1.415 |
| C11-C12 | 1.499 |
| C12:N13 | 1.308 |
| N13:N14 | 1.359 |
| N14:C15 | 1.313 |
| C15-B16 | 1.567 |
| B16-O17 | 1.353 |
| B16-O18 | 1.354 |
| C15:S19 | 1.713 |
| C9-C20 | 1.526 |
| C20-C21 | 1.527 |
| C21-C22 | 1.544 |
| C22-C23 | 1.544 |
| C8:C3 | 1.397 |
| C23-C9 | 1.536 |
| S19:C12 | 1.716 |
| C4-H24 | 1.079 |
| C5-H25 | 1.081 |
| C6-H26 | 1.081 |
| C7-H27 | 1.081 |
| C8-H28 | 1.081 |
| C11-H29 | 1.090 |
| C11-H30 | 1.088 |
| O17-H31 | 0.963 |
| O18-H32 | 0.960 |
| C20-H33 | 1.089 |
| C20-H34 | 1.088 |
| C21-H35 | 1.088 |
| C21-H36 | 1.090 |
| C22-H37 | 1.088 |
| C22-H38 | 1.089 |
| C23-H39 | 1.088 |
| C23-H40 | 1.090 |

| angle | value (degrees) |
| --- | --- |
| O1-C2-C3 | 119.8 |
| O1-C2-C9 | 119.1 |
| C3-C2-C9 | 121.1 |
| C2-C3-C4 | 123.6 |
| C2-C3-C8 | 116.9 |
| C4-C3-C8 | 119.5 |
| C3-C4-C5 | 120.0 |
| C4-C5-C6 | 120.2 |
| C5-C6-C7 | 119.9 |
| C6-C7-C8 | 119.9 |
| C7-C8-C3 | 120.4 |
| C2-C9-O10 | 113.5 |
| C2-C9-C20 | 112.7 |
| C2-C9-C23 | 110.6 |

### NC(=O)[C@H]1[C@H](C(=O)OCO)C[C@H]1F

| bond | length (Å) |
| --- | --- |
| N1-C2 | 1.360 |
| C2=O3 | 1.215 |
| C2-C4 | 1.517 |
| C4-C5 | 1.545 |
| C5-C6 | 1.496 |
| C6=O7 | 1.213 |
| C6-O8 | 1.336 |
| O8-C9 | 1.443 |
| C9-O10 | 1.378 |
| C5-C11 | 1.560 |
| C11-C12 | 1.525 |
| C12-F13 | 1.378 |
| C12-C4 | 1.545 |
| N1-H14 | 1.003 |
| N1-H15 | 1.005 |
| C4-H16 | 1.088 |
| C5-H17 | 1.084 |
| C9-H18 | 1.083 |
| C9-H19 | 1.089 |
| O10-H20 | 0.962 |
| C11-H21 | 1.087 |
| C11-H22 | 1.086 |
| C12-H23 | 1.086 |

| angle | value (degrees) |
| --- | --- |
| N1-C2-O3 | 122.8 |
| N1-C2-C4 | 114.2 |
| O3-C2-C4 | 122.9 |
| C2-C4-C5 | 111.4 |
| C2-C4-C12 | 111.8 |
| C5-C4-C12 | 87.6 |
| C4-C5-C6 | 112.5 |
| C4-C5-C11 | 88.4 |
| C6-C5-C11 | 111.6 |
| C5-C6-O7 | 124.5 |
| C5-C6-O8 | 112.3 |
| O7-C6-O8 | 123.1 |
| C6-O8-C9 | 113.9 |
| O8-C9-O10 | 112.3 |

### NC(=O)[C@H]1[C@@H](F)C[C@H]1C(=O)OCO

| bond | length (Å) |
| --- | --- |
| N1-C2 | 1.342 |
| C2=O3 | 1.223 |
| C2-C4 | 1.521 |
| C4-C5 | 1.542 |
| C5-F6 | 1.388 |
| C5-C7 | 1.519 |
| C7-C8 | 1.540 |
| C8-C9 | 1.501 |
| C9=O10 | 1.203 |
| C9-O11 | 1.342 |
| O11-C12 | 1.444 |
| C12-O13 | 1.377 |
| C8-C4 | 1.573 |
| N1-H14 | 1.004 |
| N1-H15 | 1.003 |
| C4-H16 | 1.087 |
| C5-H17 | 1.088 |
| C7-H18 | 1.085 |
| C7-H19 | 1.089 |
| C8-H20 | 1.086 |
| C12-H21 | 1.088 |
| C12-H22 | 1.084 |
| O13-H23 | 0.968 |

| angle | value (degrees) |
| --- | --- |
| N1-C2-O3 | 122.4 |
| N1-C2-C4 | 118.1 |
| O3-C2-C4 | 119.5 |
| C2-C4-C5 | 120.8 |
| C2-C4-C8 | 112.5 |
| C5-C4-C8 | 85.3 |
| C4-C5-F6 | 119.0 |
| C4-C5-C7 | 90.5 |
| F6-C5-C7 | 117.3 |
| C5-C7-C8 | 87.3 |
| C7-C8-C9 | 117.5 |
| C7-C8-C4 | 88.6 |
| C9-C8-C4 | 114.9 |
| C8-C9-O10 | 123.8 |

### NC(=O)[C@@H]1[C@H](C(=O)OCO)C[C@H]1F

| bond | length (Å) |
| --- | --- |
| N1-C2 | 1.356 |
| C2=O3 | 1.216 |
| C2-C4 | 1.508 |
| C4-C5 | 1.552 |
| C5-C6 | 1.502 |
| C6=O7 | 1.213 |
| C6-O8 | 1.331 |
| O8-C9 | 1.442 |
| C9-O10 | 1.380 |
| C5-C11 | 1.555 |
| C11-C12 | 1.527 |
| C12-F13 | 1.382 |
| C12-C4 | 1.532 |
| N1-H14 | 1.003 |
| N1-H15 | 1.003 |
| C4-H16 | 1.091 |
| C5-H17 | 1.084 |
| C9-H18 | 1.083 |
| C9-H19 | 1.089 |
| O10-H20 | 0.963 |
| C11-H21 | 1.088 |
| C11-H22 | 1.085 |
| C12-H23 | 1.087 |

| angle | value (degrees) |
| --- | --- |
| N1-C2-O3 | 123.4 |
| N1-C2-C4 | 114.1 |
| O3-C2-C4 | 122.5 |
| C2-C4-C5 | 119.4 |
| C2-C4-C12 | 119.8 |
| C5-C4-C12 | 88.3 |
| C4-C5-C6 | 111.4 |
| C4-C5-C11 | 87.4 |
| C6-C5-C11 | 112.2 |
| C5-C6-O7 | 123.5 |
| C5-C6-O8 | 112.7 |
| O7-C6-O8 | 123.9 |
| C6-O8-C9 | 113.5 |
| O8-C9-O10 | 112.4 |